Molecules in contact, calculated (gas phase, best geometry found, against the relaxed molecules far apart, machine-learned potential, ±0.004 eV):

| pair | binding energy (eV) | closest contact |
| --- | --- | --- |
| C#CCCN with methanol, CO | 0.368 | N···H 1.93 Å |